Computed proton affinities (isolated molecules, 298.15 K, ±0.5 kcal/mol)

Cc1ccnnn1

ion formed	atom	proton affinity (kcal/mol)
Cc1ccn[nH+]n1	N	214.2
Cc1ccnn[nH+]1	N	211.4

Cc1cn(C(=O)O)nn1

ion formed	atom	proton affinity (kcal/mol)
Cc1cn(C(=O)O)n[nH+]1	N	210.9
Cc1cn(C(=O)O)[nH+]n1	N	201.5
Cc1cn(C(O)=[OH+])nn1	O	187.1
Cc1cn(C(=O)[OH2+])nn1	O	164.3